# Geometry, calculated (isolated molecules, Å, at the energy minimum)

## CN(C1CCCCCC1)[C@@H]1C[C@@H]2C[C@@H](C#N)CCCC[C@H]2C[C@H]1F, C21H35FN2

59
C21H35FN2
C 1.612 -3.471 -2.468
H -2.512 -5.351 -2.294
H 0.051 -3.699 0.162
C 0.799 4.310 2.458
C 0.211 -0.359 -0.623
H -3.826 -2.591 -0.371
H -3.665 -0.319 -0.543
H 3.632 3.917 3.383
C 2.987 3.093 3.069
C -0.478 0.951 -0.224
H 1.013 3.104 -2.334
H -2.823 -2.735 1.049
C -2.466 -4.230 -0.461
H -2.681 -0.259 0.912
H 1.745 1.254 1.562
H 1.373 -2.627 -0.194
H 3.312 2.219 3.638
H -0.536 2.778 1.813
C 0.100 3.533 1.343
C 2.142 2.013 0.880
H 0.030 4.869 2.993
H -0.159 -2.432 -2.525
C -2.073 -4.420 -1.933
H -1.942 -1.686 -1.668
C -0.574 -4.519 -2.213
H 0.262 -0.423 -1.715
C -2.803 -2.793 -0.044
H 1.480 5.057 2.039
H -0.152 -5.335 -1.620
H 1.697 1.497 -2.043
C 3.223 2.842 1.579
H -0.515 0.988 0.868
N 0.170 2.175 -0.683
C -0.495 -1.609 -0.090
H 1.486 3.677 -0.256
C -1.949 -1.638 -0.573
C 1.541 3.413 3.450
H 1.542 3.873 4.439
C 0.336 -2.846 -0.450
H 3.311 3.797 1.055
C -2.636 -0.329 -0.180
C -1.922 0.902 -0.691
H -0.575 4.191 0.793
H -2.514 -3.629 -2.546
F -2.601 2.016 -0.212
H 0.974 2.483 3.556
H 2.601 1.475 0.047
H -0.517 -1.545 1.006
C 0.776 2.096 -1.996
H 4.191 2.351 1.465
H -0.435 -4.793 -3.260
H -1.689 -4.651 0.177
H -1.962 0.955 -1.784
H -3.356 -4.828 -0.259
H 1.242 -0.347 -0.268
C 0.259 -3.256 -1.941
N 2.681 -3.653 -2.869
H 0.069 1.672 -2.708
C 1.003 2.869 0.304

Rotational constants (GHz): 0.375, 0.127, 0.111

## CN(C1CCCCCC1)[C@@H]1CC[C@@H](C(C)(C)C)CCN1, C18H36N2

56
C18H36N2
H -3.446 1.112 0.430
H -0.729 0.293 -2.538
H 3.430 -3.305 0.502
H 2.703 -4.014 4.639
H -2.404 2.059 -4.062
C -0.928 2.280 -1.690
H -1.280 -3.041 1.272
C 1.048 -1.320 3.204
C 0.886 -1.314 1.670
C -0.922 3.203 -2.941
H -2.966 1.611 -1.957
H 0.862 4.270 -2.315
C -1.821 4.420 -2.714
C -1.428 -2.076 1.778
H -2.875 4.149 -2.673
C 3.057 -3.798 2.544
H -1.562 4.931 -1.784
C -0.741 -0.742 -0.108
C -0.144 0.979 -1.918
H 0.864 -3.427 1.173
H 0.494 -3.405 3.510
H 0.458 1.032 0.150
C -2.429 1.061 0.034
H 4.097 -4.121 2.632
H 0.198 -0.769 3.608
C 1.475 -2.545 0.971
H -1.434 3.157 -5.038
H 0.907 -2.524 4.960
H 1.202 2.933 -3.416
C 0.281 0.281 -0.624
C -2.337 2.015 -1.156
H 1.234 -0.225 -0.789
N -0.518 -1.039 1.310
H 1.456 -0.456 1.317
H 1.418 -2.378 -0.106
H -0.644 -1.655 -0.720
H -1.769 1.377 0.844
H 2.472 -4.698 2.327
H 1.931 -0.729 3.458
H -0.391 2.835 -0.909
H 0.495 4.417 -4.034
C 1.190 -2.668 3.915
C 0.495 3.729 -3.188
H -1.694 5.131 -3.533
H 3.460 -1.915 1.563
H -0.732 1.649 -4.460
H -2.448 -1.757 1.594
C 2.926 -2.849 1.356
H 3.301 -2.433 4.186
C -1.401 2.467 -4.194
H -2.793 2.960 -0.856
C 2.612 -3.229 3.885
H -2.453 -0.573 -1.194
H 0.755 1.206 -2.489
N -2.124 -0.329 -0.271
H -1.294 -2.225 2.847

Rotational constants (GHz): 0.783, 0.138, 0.128